Electron affinities of radicals (computed, gas phase, 298.15 K, from a machine-learned potential, ±0.02 eV):

radical	anion	electron affinity (eV)
Cc1cccc2c(CO)c(CCCC3CCC[N]C3)nnc12	Cc1cccc2c(CO)c(CCCC3CCC[N-]C3)nnc12	0.965
C[C](O)C(=O)OCF	C[C-](O)C(=O)OCF	1.461
[CH2]C(=O)Nc1cc(Cl)cnn1	[CH2-]C(=O)Nc1cc(Cl)cnn1	2.416
Cc1cccc2c(C[O])c(CCCC3CCCNC3)nnc12	Cc1cccc2c(C[O-])c(CCCC3CCCNC3)nnc12	2.713
CC([O])C(=O)OCF	CC([O-])C(=O)OCF	2.729
[CH2]C(=O)Oc1cc([N+](=O)[O-])ccc1[N+](=O)[O-]	[CH2-]C(=O)Oc1cc([N+](=O)[O-])ccc1[N+](=O)[O-]	2.873
COC(=O)CC(=O)C=C[CH]C=O	COC(=O)CC(=O)C=C[CH-]C=O	2.908
COC(=O)[CH]C(=O)C=CCC=O	COC(=O)[CH-]C(=O)C=CCC=O	3.052
N#Cc1cccc2c1[N]C(Cc1ccccc1)=C2	N#Cc1cccc2cc(Cc3ccccc3)[n-]c12	3.068
CC(=O)[N]c1cc(Cl)cnn1	CC(=O)[N-]c1cc(Cl)cnn1	3.407